**Geometry of C[C@H](c1scnc1/N=C\c1nccnn1)[C@@H]1CCCCCNC1, C16H22N6S, computed (isolated molecules, Å, at the energy minimum)**

Rotational constants (GHz): 0.478, 0.132, 0.115

45
C16H22N6S
H -0.0591 -1.0297 -2.8811
H 4.2074 -2.4193 -2.2502
H -2.5129 -0.2897 6.9535
N -3.9550 0.8386 4.1391
H 2.5432 0.5217 -1.3298
H 1.7607 -2.4718 -3.2124
H -0.1767 0.4553 -3.8036
H -2.9997 1.0486 -1.3854
C 3.4437 -1.6468 -2.1380
H -4.4050 1.1712 6.1111
C -0.8976 1.3840 0.2298
H -0.8434 3.8809 2.6610
H -2.1716 0.4317 -2.8157
C -0.8572 2.9923 2.0499
H 1.0418 -1.3806 0.1961
C 2.7759 -1.8738 -0.7827
C -2.6701 -0.1131 5.8976
H -0.9135 -2.0757 2.9720
H 1.5635 0.8163 0.0832
H 3.9873 -0.6989 -2.1428
C -2.0672 1.0783 -1.9476
C 0.4413 -0.0795 -3.0809
H 3.1139 -1.9821 -4.2089
C -1.1634 -1.0376 2.7729
C 1.5910 0.2711 -0.8653
N -0.6532 -0.4968 1.7383
H 0.6426 1.7949 -2.0275
N -1.8422 -0.6963 5.0460
C -3.7182 0.6792 5.4382
C 2.5078 -1.6860 -3.3501
H 3.4941 -1.6048 0.0066
C -0.8979 0.6346 -1.0683
C -2.0878 -0.4206 3.7599
N -0.7817 1.7886 2.5300
C -0.8137 0.8759 1.4994
N 1.5113 -1.1705 -0.6741
C 1.7945 -0.3783 -3.7430
H -1.0360 -0.4178 -0.8078
C 0.4660 0.7392 -1.7826
H 1.6108 -0.4366 -4.8176
H 2.4794 0.4658 -3.6111
H 2.5609 -2.9382 -0.6696
H -1.9185 2.1006 -2.3026
N -3.1176 0.2778 3.2765
S -0.9780 3.0978 0.3375